Geometry and vibrations, calculated (gas phase, Å, at the energy minimum)

COc1cccnc1C#Cc1ccncc1B(O)OC#N, C14H10BN3O3

31
C14H10BN3O3
C -1.93 -2.09 1.68
O -1.47 -0.89 1.07
C -2.28 0.19 1.11
C -3.53 0.24 1.71
C -4.23 1.44 1.65
C -3.66 2.53 1.01
N -2.46 2.50 0.43
C -1.79 1.35 0.48
C -0.50 1.28 -0.14
C 0.59 1.14 -0.65
C 1.87 1.02 -1.27
C 2.42 2.13 -1.91
C 3.67 2.00 -2.52
N 4.38 0.87 -2.52
C 3.84 -0.18 -1.90
C 2.59 -0.19 -1.25
B 2.10 -1.50 -0.57
O 0.97 -1.74 0.10
O 2.98 -2.59 -0.69
C 2.68 -3.73 -0.16
N 2.45 -4.78 0.29
H -2.85 -2.44 1.20
H -1.14 -2.81 1.54
H -2.11 -1.94 2.75
H -3.95 -0.62 2.20
H -5.21 1.53 2.11
H -4.19 3.48 0.95
H 1.89 3.06 -1.94
H 4.11 2.84 -3.02
H 4.43 -1.09 -1.92
H 0.34 -1.01 0.19

Frequencies (harmonic, cm-1): 18, 45, 58, 60, 85, 91, 94, 110, 135, 154, 202, 212, 234, 262, 266, 307, 315, 385, 392, 403, 408, 476, 490, 512, 547, 559, 562, 586, 590, 601, 657, 678, 705, 735, 767, 774, 779, 808, 815, 858, 892, 916, 933, 970, 990, 1010, 1036, 1055, 1082, 1086, 1144, 1156, 1167, 1184, 1201, 1217, 1241, 1243, 1288, 1298, 1310, 1323, 1344, 1420, 1466, 1472, 1484, 1501, 1511, 1514, 1524, 1581, 1614, 1626, 1630, 2277, 2322, 3036, 3113, 3173, 3180, 3189, 3189, 3208, 3213, 3225, 3717
Zero-point energy: 140.1 kcal/mol
Entropy at 298.15 K (vibrations below 60 cm^-1 counted as 60): 585.3 J/(mol K)
Rotational constants (GHz): 0.444, 0.198, 0.137

CC(C)(C)c1ccc(-c2ccc(F)cc2)[nH]1, C14H16FN

32
C14H16FN
C -0.98 2.54 1.73
C 0.28 1.71 2.01
C -0.01 0.70 3.13
C 1.40 2.64 2.45
C 0.69 0.98 0.76
C 1.85 1.03 0.01
C 1.71 0.11 -1.06
C 0.47 -0.48 -0.95
C -0.19 -1.48 -1.78
C 0.56 -2.37 -2.55
C -0.04 -3.33 -3.35
C -1.43 -3.40 -3.37
F -2.02 -4.33 -4.13
C -2.21 -2.54 -2.62
C -1.59 -1.58 -1.84
N -0.14 0.07 0.15
H -1.28 3.07 2.64
H -0.80 3.27 0.94
H -1.82 1.91 1.43
H 0.87 0.10 3.34
H -0.83 0.03 2.86
H -0.31 1.23 4.04
H 2.31 2.08 2.67
H 1.10 3.17 3.36
H 1.63 3.38 1.68
H 2.70 1.66 0.21
H 2.42 -0.08 -1.85
H 1.64 -2.33 -2.50
H 0.54 -4.02 -3.94
H -3.29 -2.62 -2.67
H -2.20 -0.88 -1.29
H -1.02 -0.24 0.52

Frequencies (harmonic, cm-1): 27, 40, 68, 82, 125, 181, 219, 236, 247, 281, 294, 325, 333, 364, 373, 392, 421, 428, 448, 484, 502, 531, 579, 627, 641, 665, 704, 727, 788, 825, 831, 839, 847, 857, 943, 944, 952, 958, 963, 974, 989, 1032, 1048, 1053, 1062, 1088, 1114, 1173, 1178, 1244, 1246, 1266, 1268, 1301, 1310, 1323, 1336, 1397, 1400, 1411, 1429, 1448, 1472, 1486, 1488, 1493, 1509, 1511, 1513, 1530, 1568, 1624, 1641, 1664, 3025, 3028, 3035, 3097, 3102, 3112, 3112, 3116, 3117, 3179, 3194, 3215, 3216, 3245, 3261, 3671
Zero-point energy: 167.8 kcal/mol
Entropy at 298.15 K (vibrations below 60 cm^-1 counted as 60): 505.9 J/(mol K)
Rotational constants (GHz): 1.560, 0.221, 0.204

CN(C)CC[C@H](S)Cl, C5H12ClNS

20
C5H12ClNS
C -0.01 1.93 0.01
N -0.27 0.69 -0.70
C -0.45 0.96 -2.12
C 0.80 -0.28 -0.51
C 0.83 -0.86 0.89
C -0.48 -1.52 1.27
S -0.41 -1.98 3.01
Cl -0.79 -2.94 0.21
H 0.04 1.75 1.08
H -0.82 2.63 -0.17
H 0.94 2.40 -0.31
H -0.69 0.04 -2.64
H -1.27 1.66 -2.25
H 0.45 1.40 -2.58
H 1.79 0.17 -0.73
H 0.65 -1.09 -1.23
H 1.64 -1.59 0.97
H 1.03 -0.08 1.63
H -1.32 -0.85 1.09
H -1.67 -2.43 3.09

Frequencies (harmonic, cm-1): 38, 48, 91, 193, 234, 239, 255, 268, 311, 338, 391, 409, 439, 541, 637, 789, 802, 874, 916, 975, 1063, 1070, 1093, 1114, 1127, 1179, 1185, 1224, 1265, 1308, 1316, 1329, 1391, 1417, 1443, 1470, 1481, 1496, 1500, 1508, 1512, 1518, 2710, 2932, 2939, 2945, 3051, 3080, 3084, 3087, 3101, 3128, 3130, 3145
Zero-point energy: 106.0 kcal/mol
Entropy at 298.15 K (vibrations below 60 cm^-1 counted as 60): 420.9 J/(mol K)
Rotational constants (GHz): 2.137, 0.778, 0.634